A relaxed molecule, calculated positions (Å). Atoms in no particular order

atom  x (Å)   y (Å)   z (Å)
C1    -1.890  -1.799  1.388
H2    -2.136  -1.772  2.452
H3    0.039   2.965   0.709
H4    3.293   0.295   -1.872
C5    0.437   -2.491  0.682
H6    -1.753  1.971   -0.446
C7    3.036   1.810   -0.371
C8    0.290   1.452   -0.788
H9    1.193   -3.258  0.601
H10   -2.788  -2.194  0.903
C11   2.116   2.560   0.352
C12   0.752   2.379   0.145
C13   -1.631  -0.377  0.918
C14   1.221   0.703   -1.509
C15   -0.758  -2.768  1.199
H16   2.459   3.285   1.076
H17   4.095   1.950   -0.214
H18   -2.415  0.279   1.306
H19   -0.956  -3.779  1.537
N20   -1.827  -1.027  -1.479
C21   -1.187  1.229   -1.011
H22   -2.029  -1.936  -1.063
H23   -1.431  1.332   -2.066
C24   -1.585  -0.161  -0.577
C25   2.583   0.880   -1.304
H26   0.699   -1.506  0.317
H27   -0.698  -0.001  1.345
H28   0.867   -0.024  -2.230

SMILES: C=CCCC(=N)Cc1ccccc1